## Computed electron affinities of radicals (isolated molecules, 298.15 K, machine-learned potential, ±0.02 eV)

radical: anion | electron affinity (eV)
N#C[C]1C=CC=CC1=O: N#C[c-]1ccccc1=O | 3.053
[NH]C1C=CC=CC1=O: [NH-]C1C=CC=CC1=O | 1.439
N[C]1C=CC=CC1=O: N[c-]1ccccc1=O | 1.947
O=C1C=CC=C[C]1CO: O=c1cccc[c-]1CO | 2.657
O=C1C=CC=C[C]1S: O=c1cccc[c-]1S | 2.480
O=C1C=CC=CC1[S]: O=C1C=CC=CC1[S-] | 2.657
O=C[C]1C=CC=CC1=O: O=C[c-]1ccccc1=O | 2.918
[C]#CC1CC=CC(=O)C1: [C-]#CC1CC=CC(=O)C1 | 3.251
C#CC1[CH]C(=O)C=CC1: C#CC1[CH-]C(=O)C=CC1 | 1.924